Bonds broken and formed, calculated (gas phase, 298.15 K, bond dissociation enthalpies in kJ/mol, from a machine-learned potential, ±2 kJ/mol)

COC(=O)C[N+](=O)[O-] + water (O) → O=C(O)C[N+](=O)[O-] + methanol (CO): ΔH 23.7 kJ/mol
  broken: C-O in COC(=O)C[N+](=O)[O-] 421.0, O-H in water (O) 496.4
  formed: C-O in O=C(O)C[N+](=O)[O-] 455.6, O-H in methanol (CO) 438.1

OC1CCC(O)CC1 + chlorine (ClCl) → hydrogen chloride (Cl) + OC1CCC(O)C(Cl)C1: ΔH -136.8 kJ/mol
  broken: H-C in OC1CCC(O)CC1 417.2, Cl-Cl in chlorine (ClCl) 242.0
  formed: H-Cl in hydrogen chloride (Cl) 431.1, C-Cl in OC1CCC(O)C(Cl)C1 364.9